Computed conformers (isolated molecules, atoms numbered as in the SMILES, hydrogens last, ±0.1 kcal/mol)

C=Cc1c[nH]c(S)n1:

conformer,shape,energy above the lowest (kcal/mol)
1,C1-C2-C3-C4 -179°; N5-C6-S7-H14 180°,0.00
2,C1-C2-C3-C4 0°; N5-C6-S7-H14 -180°,1.41
3,C1-C2-C3-C4 180°; N5-C6-S7-H14 3°,1.46
4,C1-C2-C3-C4 0°; N5-C6-S7-H14 2°,2.88

CS(=O)(=O)[C@@H]1CCCC[C@H]1CC(=O)c1nc[nH]n1:

conformer,shape,energy above the lowest (kcal/mol)
1,C1-S2-C5-C6 -51°; C9-C10-C11-C12 74°; C10-C11-C12-O13 -14°; C11-C12-C14-N15 -179°; S2 on C5 equatorial; C11 on C10 equatorial,0.00
2,C1-S2-C5-C6 77°; C9-C10-C11-C12 -59°; C10-C11-C12-O13 107°; C11-C12-C14-N15 -2°; S2 on C5 equatorial; C11 on C10 equatorial,0.33
3,C1-S2-C5-C6 73°; C9-C10-C11-C12 73°; C10-C11-C12-O13 -16°; C11-C12-C14-N15 2°; S2 on C5 equatorial; C11 on C10 equatorial,0.85
4,C1-S2-C5-C6 -153°; C9-C10-C11-C12 69°; C10-C11-C12-O13 3°; C11-C12-C14-N15 5°; S2 on C5 equatorial; C11 on C10 equatorial,1.15
5,C1-S2-C5-C6 -47°; C9-C10-C11-C12 -69°; C10-C11-C12-O13 -12°; C11-C12-C14-N15 174°; S2 on C5 equatorial; C11 on C10 equatorial,1.80

CCc1ccccc1C[C@@H]1CC[C@@H]1CC:

conformer,shape,energy above the lowest (kcal/mol)
1,C1-C2-C3-C4 91°; C7-C8-C9-C10 91°; C8-C9-C10-C11 -71°; C12-C13-C14-C15 76°,0.00
2,C1-C2-C3-C4 -96°; C7-C8-C9-C10 -71°; C8-C9-C10-C11 -71°; C12-C13-C14-C15 67°,0.31
3,C1-C2-C3-C4 -69°; C7-C8-C9-C10 103°; C8-C9-C10-C11 -71°; C12-C13-C14-C15 -178°,0.35
4,C1-C2-C3-C4 100°; C7-C8-C9-C10 52°; C8-C9-C10-C11 177°; C12-C13-C14-C15 174°,0.96
5,C1-C2-C3-C4 2°; C7-C8-C9-C10 -69°; C8-C9-C10-C11 -70°; C12-C13-C14-C15 -178°,1.25